Enthalpies of isomers (computed, isolated molecules, 298.15 K):

C10H10F3N (±0.2 kcal/mol):

{"isomer": "C/N=C(\\C)c1ccc(C(F)(F)F)cc1", "delta_h_relative_to_the_lowest_isomer_listed_kcal_per_mol": 0.0}
{"isomer": "C/N=C(/C)c1ccc(C(F)(F)F)cc1", "delta_h_relative_to_the_lowest_isomer_listed_kcal_per_mol": 1.5}

C7H10O3 (±0.2 kcal/mol):

{"isomer": "CC(=O)/C=C/[C@@H](O)[C@H]1CO1", "delta_h_relative_to_the_lowest_isomer_listed_kcal_per_mol": 0.7}
{"isomer": "CC(=O)/C=C/[C@@H](O)[C@@H]1CO1", "delta_h_relative_to_the_lowest_isomer_listed_kcal_per_mol": 0.0}
{"isomer": "CC(=O)/C=C\\[C@@H](O)[C@H]1CO1", "delta_h_relative_to_the_lowest_isomer_listed_kcal_per_mol": 1.2}
{"isomer": "CC(=O)/C=C\\[C@@H](O)[C@@H]1CO1", "delta_h_relative_to_the_lowest_isomer_listed_kcal_per_mol": 0.6}

C12H17N2O2P (±0.7 kcal/mol):

{"isomer": "C=CCCOc1nccnc1C(=O)CP(C)C", "delta_h_relative_to_the_lowest_isomer_listed_kcal_per_mol": 29.6}
{"isomer": "C=C(N)c1cccc2c1[C@@H](OP(C)C)[C@@H](O)N2", "delta_h_relative_to_the_lowest_isomer_listed_kcal_per_mol": 0.0}

C5H8O2 (±0.17 kcal/mol):

{"isomer": "C1O[C@H]2CC[C@H]2O1", "delta_h_relative_to_the_lowest_isomer_listed_kcal_per_mol": 0.0}
{"isomer": "C1O[C@@H]2CC[C@H]2O1", "delta_h_relative_to_the_lowest_isomer_listed_kcal_per_mol": 33.6}

C13H18O2 (±0.2 kcal/mol):

{"isomer": "COc1ccc([C@@H]2O[C@@H]2C(C)(C)C)cc1", "delta_h_relative_to_the_lowest_isomer_listed_kcal_per_mol": 3.2}
{"isomer": "COc1ccc([C@@H]2O[C@H]2C(C)(C)C)cc1", "delta_h_relative_to_the_lowest_isomer_listed_kcal_per_mol": 0.0}

C14H23N5O (±0.3 kcal/mol):

{"isomer": "C[C@@]12N[C@H](NN)C[C@@H]1CCCN2COc1ccccn1", "delta_h_relative_to_the_lowest_isomer_listed_kcal_per_mol": 0.0}
{"isomer": "C[C@@]12N[C@@H](NN)C[C@H]1CCCN2COc1ccccn1", "delta_h_relative_to_the_lowest_isomer_listed_kcal_per_mol": 7.6}
{"isomer": "C[C@@]12N[C@H](NN)C[C@H]1CCCN2COc1ccccn1", "delta_h_relative_to_the_lowest_isomer_listed_kcal_per_mol": 11.8}
{"isomer": "C[C@@]12N[C@@H](NN)C[C@@H]1CCCN2COc1ccccn1", "delta_h_relative_to_the_lowest_isomer_listed_kcal_per_mol": 4.3}

C13H15FS (±0.7 kcal/mol):

{"isomer": "C=C[C@@H](S/C=C\\CC)c1ccc(F)cc1", "delta_h_relative_to_the_lowest_isomer_listed_kcal_per_mol": 23.7}
{"isomer": "F[C@@H]1CCS[C@H](/C=C/c2ccccc2)C1", "delta_h_relative_to_the_lowest_isomer_listed_kcal_per_mol": 0.0}
{"isomer": "C=C[C@@H](CF)S/C=C\\Cc1ccccc1", "delta_h_relative_to_the_lowest_isomer_listed_kcal_per_mol": 26.1}
{"isomer": "C=C[C@@H](Cc1ccccc1)S/C=C/CF", "delta_h_relative_to_the_lowest_isomer_listed_kcal_per_mol": 25.8}
{"isomer": "CS[C@@H]1CCC=C[C@H]1c1ccc(F)cc1", "delta_h_relative_to_the_lowest_isomer_listed_kcal_per_mol": 3.2}

C7H10O4S (±0.5 kcal/mol):

{"isomer": "CS(=O)(=O)CC(=O)/C=C/CC=O", "delta_h_relative_to_the_lowest_isomer_listed_kcal_per_mol": 45.1}
{"isomer": "C[S@@](=O)CC(O)(O)c1ccco1", "delta_h_relative_to_the_lowest_isomer_listed_kcal_per_mol": 43.3}
{"isomer": "CC(=O)O[C@@H](C=O)/C=C/[S@](C)=O", "delta_h_relative_to_the_lowest_isomer_listed_kcal_per_mol": 50.3}
{"isomer": "CC(=O)CCSC(=O)CC(=O)O", "delta_h_relative_to_the_lowest_isomer_listed_kcal_per_mol": 0.0}
{"isomer": "C=C[C@@H](O/C=C/C(=O)O)[S@@](C)=O", "delta_h_relative_to_the_lowest_isomer_listed_kcal_per_mol": 57.5}
{"isomer": "CC(=O)CCC(=O)OC(=O)CS", "delta_h_relative_to_the_lowest_isomer_listed_kcal_per_mol": 5.8}
{"isomer": "CC(=O)COC(=S)COC(C)=O", "delta_h_relative_to_the_lowest_isomer_listed_kcal_per_mol": 23.3}
{"isomer": "CC(=O)O/C=C\\C(=O)C[S@@](C)=O", "delta_h_relative_to_the_lowest_isomer_listed_kcal_per_mol": 41.3}